Reaction energies (computed, gas phase, 298.15 K, machine-learned potential, ±3 kJ/mol)

{"reaction": "NNC1CCCC1 + ClCl = NNC1CCCC1Cl + Cl", "type": "chlorination of a saturated carbon", "heat_of_reaction_kj_per_mol": -137.9}
{"reaction": "NNC1CCCC1 + ClCl = NNC1(Cl)CCCC1 + Cl", "type": "chlorination of a saturated carbon", "heat_of_reaction_kj_per_mol": -156.5}
{"reaction": "NNC1CCCC1Oc1c[nH]c(S)n1 + ClCl = NNC1CC(Cl)CC1Oc1c[nH]c(S)n1 + Cl", "type": "chlorination of a saturated carbon", "heat_of_reaction_kj_per_mol": -120.2}
{"reaction": "NNC1CCCC1Oc1c[nH]c(S)n1 + O[N+](=O)[O-] = NNC1CCCC1Oc1nc(S)[nH]c1[N+](=O)[O-] + O", "type": "nitration of the aromatic ring with nitric acid", "heat_of_reaction_kj_per_mol": -117.4}
{"reaction": "NNC1CCCC1Oc1c[nH]c(S)n1 + ClCl = NNC1CCCC1Oc1nc(S)[nH]c1Cl + Cl", "type": "chlorination of the aromatic ring", "heat_of_reaction_kj_per_mol": -105.6}
{"reaction": "NNC1CCCC1Oc1c[nH]c(S)n1 + ClCl = NNC1CCCC1(Cl)Oc1c[nH]c(S)n1 + Cl", "type": "chlorination of a saturated carbon", "heat_of_reaction_kj_per_mol": -124.8}
{"reaction": "NNC1CCCCC1CC(=O)c1ccccc1 + NO = NNC1CCCCC1CC(=NO)c1ccccc1 + O", "type": "oxime formation", "heat_of_reaction_kj_per_mol": -37.0}
{"reaction": "NNC1CCCCC1CC(=O)c1ccccc1 + [H][H] = NNC1CCCCC1CC(O)c1ccccc1", "type": "hydrogenation of the C=O bond", "heat_of_reaction_kj_per_mol": -46.8}
{"reaction": "NNC1CCCCC1CC(=O)c1ccccc1 + C#N = N#CC(O)(CC1CCCCC1NN)c1ccccc1", "type": "addition of hydrogen cyanide to the carbonyl group", "heat_of_reaction_kj_per_mol": -28.2}
{"reaction": "NNC1CCCCC1CC(=O)c1ccccc1 + O = NNC1CCCCC1CC(O)(O)c1ccccc1", "type": "hydration of the carbonyl group", "heat_of_reaction_kj_per_mol": -32.6}
{"reaction": "NNC1CCCCC1CC(=O)c1ccccc1 + CN = CN=C(CC1CCCCC1NN)c1ccccc1 + O", "type": "imine formation with methylamine", "heat_of_reaction_kj_per_mol": 1.9}
{"reaction": "NNC1CCCCC1CC(=O)c1ccccc1 + ClCl = NNC1CCCCC1(Cl)CC(=O)c1ccccc1 + Cl", "type": "chlorination of a saturated carbon", "heat_of_reaction_kj_per_mol": -126.2}
{"reaction": "NNC1CCCCC1CC(=O)c1ccccc1 + C = CC(=O)c1ccccc1 + CC1CCCCC1NN", "type": "exchange of groups with methane", "heat_of_reaction_kj_per_mol": 13.3}
{"reaction": "NNC1CCCCC1CC(=O)c1ccccc1 + ClCl = NNC1(Cl)CCCCC1CC(=O)c1ccccc1 + Cl", "type": "chlorination of a saturated carbon", "heat_of_reaction_kj_per_mol": -157.5}
{"reaction": "NNC1CCCCC1O = NNC1CCCCC1=O + [H][H]", "type": "loss of hydrogen from the alcohol", "heat_of_reaction_kj_per_mol": 68.1}
{"reaction": "NNC1CCCCC1O + ClCl = NNC1(Cl)CCCCC1O + Cl", "type": "chlorination of a saturated carbon", "heat_of_reaction_kj_per_mol": -154.5}
{"reaction": "NNC1CCCCC1O = NNC1=CCCCC1 + O", "type": "loss of water", "heat_of_reaction_kj_per_mol": 31.2}
{"reaction": "NNC1CCCCC1O + ClCl = NNC1CCC(Cl)CC1O + Cl", "type": "chlorination of a saturated carbon", "heat_of_reaction_kj_per_mol": -128.3}
{"reaction": "NNC1CCCCC1O = NNC1C=CCCC1 + O", "type": "loss of water", "heat_of_reaction_kj_per_mol": 58.6}
{"reaction": "NNC1CCCCCN1 + ClCl = NNC1CC(Cl)CCCN1 + Cl", "type": "chlorination of a saturated carbon", "heat_of_reaction_kj_per_mol": -134.7}
{"reaction": "NNC1CCCCCN1 + ClCl = NNC1CCC(Cl)CCN1 + Cl", "type": "chlorination of a saturated carbon", "heat_of_reaction_kj_per_mol": -129.0}
{"reaction": "NNC1CCCCCO1 + ClCl = NNC1CCC(Cl)CCO1 + Cl", "type": "chlorination of a saturated carbon", "heat_of_reaction_kj_per_mol": -134.5}
{"reaction": "NNC1CCCCCO1 + ClCl = NNC1CCCC(Cl)CO1 + Cl", "type": "chlorination of a saturated carbon", "heat_of_reaction_kj_per_mol": -125.3}
{"reaction": "NNC1CCCCS1 + OO = NNC1CCCCS1=O + O", "type": "oxidation of the sulfur atom with hydrogen peroxide", "heat_of_reaction_kj_per_mol": -215.6}
{"reaction": "NNC1CCCCS1 + ClCl = NNC1SCCCC1Cl + Cl", "type": "chlorination of a saturated carbon", "heat_of_reaction_kj_per_mol": -129.5}
{"reaction": "NNC1CCCCS1 + ClCl = NNC1CCCC(Cl)S1 + Cl", "type": "chlorination of a saturated carbon", "heat_of_reaction_kj_per_mol": -131.0}
{"reaction": "NNC1CCCNC1 + ClCl = NNC1(Cl)CCCNC1 + Cl", "type": "chlorination of a saturated carbon", "heat_of_reaction_kj_per_mol": -163.1}
{"reaction": "NNC1CCCNC1 + ClCl = NNC1CCC(Cl)NC1 + Cl", "type": "chlorination of a saturated carbon", "heat_of_reaction_kj_per_mol": -134.8}
{"reaction": "NNC1CCCNCC1 + ClCl = NNC1CCNCCC1Cl + Cl", "type": "chlorination of a saturated carbon", "heat_of_reaction_kj_per_mol": -134.2}
{"reaction": "NNC1CCCNCC1 + ClCl = NNC1CCNC(Cl)CC1 + Cl", "type": "chlorination of a saturated carbon", "heat_of_reaction_kj_per_mol": -155.3}
{"reaction": "NNC1CCCSCC1 + ClCl = NNC1CCCSCC1Cl + Cl", "type": "chlorination of a saturated carbon", "heat_of_reaction_kj_per_mol": -126.4}
{"reaction": "NNC1CCCSCC1 + OO = NNC1CCCS(=O)CC1 + O", "type": "oxidation of the sulfur atom with hydrogen peroxide", "heat_of_reaction_kj_per_mol": -211.4}
{"reaction": "NNC1CCCSCC1 + ClCl = NNC1CCSC(Cl)CC1 + Cl", "type": "chlorination of a saturated carbon", "heat_of_reaction_kj_per_mol": -117.5}